Effects of one substituent (calculated, isolated molecules, 298.15 K, ±2 kJ/mol)

**Bond dissociation enthalpy**

substituent: molecule, product, bond dissociation enthalpy (kJ/mol)
- hydroxymethyl: CC(CCO)S(C)(=O)=O, [CH3] + CS(=O)(=O)[CH]CCO, 373.5
- carbamoyl: CC(CC(N)=O)S(C)(=O)=O, [CH3] + CS(=O)(=O)[CH]CC(N)=O, 373.7
- acetyl: CC(=O)CC(C)S(C)(=O)=O, CC(=O)C[CH]S(C)(=O)=O + [CH3], 378.0
- ethynyl: C#CCC(C)S(C)(=O)=O, C#CC[CH]S(C)(=O)=O + [CH3], 384.8
- acetamido: CC(=O)NCC(C)S(C)(=O)=O, CC(=O)NC[CH]S(C)(=O)=O + [CH3], 387.5

**Deprotonation enthalpy**

substituent: molecule, product, deprotonation enthalpy (kJ/mol)
- nitro: O=C1CC(CO)CN1[N+](=O)[O-], O=C1[CH-]C(CO)CN1[N+](=O)[O-], 1446.7
- vinyl: C=CN1CC(CO)CC1=O, C=CN1CC(CO)[CH-]C1=O, 1501.7
- dimethylamino: CN(C)N1CC(CO)CC1=O, CN(C)N1CC(CO)[CH-]C1=O, 1524.8
- H: O=C1CC(CO)CN1, O=C1[CH-]C(CO)CN1, 1543.6
- cyclopropyl: O=C1CC(CO)CN1C1CC1, O=C1[CH-]C(CO)CN1C1CC1, 1547.6